**Conformers (calculated, gas phase, atoms numbered as in the SMILES, hydrogens last, ±0.1 kcal/mol)**

C#CCOC(=N)Cc1ccc(N)cc1

conformer: shape, ΔE (kcal/mol)
1: C2-C3-O4-C5 180°; C3-O4-C5-N6 0°; O4-C5-C7-C8 179°; C5-C7-C8-C9 88°; C10-C11-N12-H23 27°, 0.00
2: C2-C3-O4-C5 80°; C3-O4-C5-N6 4°; O4-C5-C7-C8 -177°; C5-C7-C8-C9 -86°; C10-C11-N12-H23 28°, 0.52
3: C2-C3-O4-C5 81°; C3-O4-C5-N6 4°; O4-C5-C7-C8 -178°; C5-C7-C8-C9 99°; C10-C11-N12-H23 27°, 0.59
4: C2-C3-O4-C5 -119°; C3-O4-C5-N6 -2°; O4-C5-C7-C8 174°; C5-C7-C8-C9 -86°; C10-C11-N12-H23 -157°, 1.56

FC(F)(F)Oc1cc2c(Br)ccnc2nc1Cl

1: F1-C2-O5-C6 -180°; C2-O5-C6-C7 0°, 0.00
2: F1-C2-O5-C6 -68°; C2-O5-C6-C7 80°, 0.00

C[C@@]1([Si](C)(C)C)CCCN1

1: C1-C2-Si3-C4 68°, 0.00
2: C1-C2-Si3-C4 59°, 0.75

COC(S)(C[Si](C)(C)C)OC

1: C1-O2-C3-S4 -65°; O2-C3-S4-H15 -72°; O2-C3-C5-Si6 -61°; C3-C5-Si6-C7 -61°; O2-C3-O10-C11 178°, 0.00
2: C1-O2-C3-S4 60°; O2-C3-S4-H15 -90°; O2-C3-C5-Si6 178°; C3-C5-Si6-C7 94°; O2-C3-O10-C11 -60°, 0.15
3: C1-O2-C3-S4 176°; O2-C3-S4-H15 171°; O2-C3-C5-Si6 172°; C3-C5-Si6-C7 156°; O2-C3-O10-C11 -50°, 0.38
4: C1-O2-C3-S4 60°; O2-C3-S4-H15 135°; O2-C3-C5-Si6 61°; C3-C5-Si6-C7 70°; O2-C3-O10-C11 178°, 0.98

C1CC[C@@H]2CC[C@@H]3COCC[C@H]3CS[C@H]2CC1

1: C6 on C7 equatorial; C13 on C12 equatorial, 0.00
2: C6 on C7 equatorial; C13 on C12 equatorial, 2.45
3: C6 on C7 equatorial; C13 on C12 equatorial, 3.68
4: differs in other angles, 5.95
5: C6 on C7 equatorial; C13 on C12 equatorial, 6.71

C1CC[C@@H]2CC[C@H]3COCC[C@@H]3CS[C@@H]2CC1

1: C6 on C7 equatorial; C13 on C12 equatorial, 0.00
2: C6 on C7 equatorial; C13 on C12 equatorial, 0.26
3: C6 on C7 equatorial; C13 on C12 equatorial, 1.31
4: C6 on C7 equatorial; C13 on C12 equatorial, 2.93
5: differs in other angles, 6.19